**Geometry (calculated, gas phase, Å, at the energy minimum)**

16
C5H7FO2S
H 1.98 0.37 -0.21
S -0.34 -2.24 -0.73
C 0.16 1.41 -0.61
C 0.35 -0.97 0.01
C -0.25 -1.65 2.19
H -0.89 1.02 -2.50
C -0.81 1.71 -1.67
O 0.39 -0.75 1.34
H 1.19 -0.08 -1.74
H 0.16 -1.47 3.18
C 1.02 0.18 -0.69
O 0.44 2.41 -1.59
F -1.59 -1.37 2.23
H -0.03 1.79 0.38
H -1.68 2.30 -1.44
H -0.12 -2.67 1.84
SMILES: FCOC(=S)C[C@@H]1CO1